**Computed reaction energies (gas phase, 298.15 K, ±0.02 eV)**

reaction	reaction enthalpy (eV)	ΔG (eV)	log10 K
CC(=O)CC=CCC#N + O ⇌ CC(=O)CC=CCC(N)=O	-0.896	-0.372	6.3
CC(=O)CC=CCC#N + BrBr ⇌ CC(=O)CC(Br)C(Br)CC#N	-1.259	-0.716	12.1
CC(=O)CC=CCC#N + [H][H] ⇌ CC(=O)CCCCC#N	-1.359	-0.907	15.3
CC(=O)CC=CCC#N + ClCl ⇌ CC(=O)C(Cl)C=CCC#N + Cl	-1.190	-1.150	19.4
CC(=O)CC=CCC#N + Cl ⇌ CC(=O)CCC(Cl)CC#N	-0.722	-0.222	3.7
CC(=O)CC=CCC#N + CO ⇌ COC(C)(O)CC=CCC#N	-0.454	0.161	-2.7
CC(=O)CC=CCC#N + O ⇌ CC(=O)CC(O)CCC#N	-0.671	-0.143	2.4
CC(=O)CC=CCC#N + Cl ⇌ CC(=O)CC(Cl)CCC#N	-0.778	-0.244	4.1
OCCC1C=N1 + C ⇌ CCC1C=N1 + CO	0.301	0.182	-3.1
OCCC1C=N1 + [H][H] ⇌ OCCC1CN1	-1.574	-1.174	19.8
OCCC1C=N1 ⇌ C=CC1C=N1 + O	0.358	-0.142	2.4
OCCC1C=N1 + C ⇌ CC1C=N1 + CCO	0.173	0.053	-0.9
OCCC1C=N1 + ClCl ⇌ OC(Cl)CC1C=N1 + Cl	-1.503	-1.480	25.0
OCCC1C=N1 ⇌ O=CCC1C=N1 + [H][H]	0.820	0.405	-6.9
OCCC1C=N1 + ClCl ⇌ OCCC1(Cl)C=N1 + Cl	-1.392	-1.377	23.3